Interaction energies (calculated, gas phase, molecules kept rigid in the shapes that they have in contact, zero with the same shapes far apart, ±0.1 kcal/mol):

**ClCCCl and CO, Cl···O**

distance (Å): energy (kcal/mol)
2.85: -2.3
3.05: -4.3
3.25: -4.8
3.45: -4.5
3.65: -3.9
3.95: -3.0
4.25: -2.2
4.75: -1.2
5.25: -0.7
6.25: -0.2
7.25: -0.1
9.25: 0.0

**N#CC(=O)CCl and C1CO1, C···O**

2.31: -4.3
2.51: -7.6
2.71: -8.3
2.91: -7.9
3.11: -7.0
3.41: -5.5
3.71: -4.3
4.21: -2.8
4.71: -1.9
5.71: -0.9
6.71: -0.5
8.71: -0.2